Calculated positions (Å) and forces (kcal/mol/Å, ±0.2), one bond to hydrogen stretched or pressed. Atoms in the order of the SMILES, hydrogens last

| molecule | bond | relaxed length (Å) | length (Å) | force on H, away from its neighbour (kcal/mol/Å) | energy above the relaxed shape (kcal/mol) |
| --- | --- | --- | --- | --- | --- |
| CN(C)CC(=O)/C=C(/O)B(O)O | C1–H13 | 1.088 | 1.415 | -103.3 | 22.9 |
| COC(=O)c1cc(NC(C)=O)no1 | C10–H20 | 1.088 | 1.414 | -105.1 | 23.2 |

**CN(C)CC(=O)/C=C(/O)B(O)O**

{"atoms": ["C", "N", "C", "C", "C", "O", "C", "C", "O", "B", "O", "O", "H", "H", "H", "H", "H", "H", "H", "H", "H", "H", "H", "H"],
 "positions": [[-1.821, 2.771, 0.909], [-0.828, 1.749, 0.628], [0.313, 1.895, 1.517], [-1.41, 0.43, 0.769], [-0.518, -0.688, 0.258], [-0.516, -1.748, 0.885], [0.221, -0.411, -0.963], [1.056, -1.259, -1.613], [1.626, -0.777, -2.742], [1.486, -2.752, -1.261], [1.067, -3.473, -0.221], [2.372, -3.254, -2.178], [-2.897, 2.657, -0.003], [-2.22, 2.696, 1.932], [-1.37, 3.754, 0.79], [1.069, 1.148, 1.279], [0.031, 1.778, 2.574], [0.755, 2.88, 1.381], [-2.329, 0.389, 0.177], [-1.671, 0.185, 1.808], [0.082, 0.58, -1.374], [2.193, -1.47, -3.102], [0.43, -2.951, 0.321], [2.632, -4.155, -1.979]],
 "forces": [[-59.1, -9.6, -54.5], [-9.7, 0.3, -4.0], [0.2, 2.4, 1.1], [0.7, -1.6, 0.0], [0.3, -0.2, 0.6], [0.0, 0.3, -0.3], [0.5, -0.6, -0.5], [-0.7, 0.7, 0.4], [0.1, -0.2, 0.2], [-0.3, 0.4, -0.2], [-0.4, 0.0, 0.5], [0.5, -0.8, -0.1], [78.1, 8.9, 67.0], [-6.0, -1.6, -4.8], [-4.1, 0.1, -4.8], [-0.6, 0.1, -0.4], [0.2, 0.0, 0.1], [0.2, 0.0, 0.1], [0.2, 0.7, 0.1], [-0.2, 0.1, -0.1], [0.1, 0.0, 0.0], [-0.1, 0.2, 0.0], [0.2, -0.2, -0.3], [-0.1, 0.6, -0.1]]}

**COC(=O)c1cc(NC(C)=O)no1**

{"atoms": ["C", "O", "C", "O", "C", "C", "C", "N", "C", "C", "O", "N", "O", "H", "H", "H", "H", "H", "H", "H", "H"],
 "positions": [[-1.096, 4.616, 0.998], [-1.216, 3.31, 0.418], [-0.252, 2.464, 0.774], [0.657, 2.718, 1.521], [-0.413, 1.139, 0.14], [0.353, 0.028, 0.263], [-0.314, -0.895, -0.584], [-0.006, -2.212, -0.878], [1.066, -2.904, -0.365], [1.169, -4.336, -0.823], [1.858, -2.407, 0.406], [-1.377, -0.373, -1.154], [-1.446, 0.93, -0.693], [-1.945, 5.175, 0.624], [-1.121, 4.549, 2.082], [-0.162, 5.076, 0.688], [1.239, -0.119, 0.849], [-0.627, -2.671, -1.521], [0.936, -4.982, 0.022], [0.299, -4.645, -1.894], [2.196, -4.53, -1.118]],
 "forces": [[-0.1, -0.4, 0.6], [-0.1, -0.2, -0.4], [-0.4, 0.0, -0.2], [0.5, -0.1, 0.2], [-0.9, 0.9, -0.2], [0.7, -0.9, 0.2], [-0.1, 0.3, 0.2], [0.7, 1.2, 1.2], [-8.4, 3.2, -7.2], [-52.4, -18.7, -63.9], [1.3, -3.2, 0.0], [0.4, -0.5, 0.1], [0.5, 0.1, 0.4], [-0.2, 0.1, -0.1], [0.0, 0.0, -0.3], [0.4, 0.4, -0.1], [-0.3, 0.3, -0.1], [0.8, -0.8, 0.2], [-4.7, -2.1, -4.4], [65.1, 21.9, 79.6], [-2.7, -1.4, -5.8]]}